Computed geometry (isolated molecules, Å, at the energy minimum)

23
C9H11N3
C -1.4854 1.8016 -0.6469
H -4.0396 0.1963 0.4281
H -3.9474 1.9538 0.1822
C 1.9106 -2.7634 1.0108
C 0.9662 -0.6653 0.1926
H -1.9808 2.6537 -1.0775
H 0.9838 2.5294 -2.1606
H 2.8810 -2.3675 1.3104
N -1.3745 -0.0346 0.6577
H 2.0143 -3.1985 0.0112
C -0.1928 1.2995 -0.7864
H 1.6406 -3.5489 1.7111
H 2.9668 1.0857 -1.9284
C 2.0712 -0.3033 -0.5474
H -0.0271 -2.0114 1.2940
N 0.9095 -1.7267 1.0646
C -3.4889 1.1004 0.6720
C -0.1889 0.1573 0.0522
H 2.9741 -0.8938 -0.4920
C 0.9672 1.6599 -1.5202
C 2.0628 0.8515 -1.3833
H -3.4959 1.2467 1.7488
N -2.1268 0.9777 0.2070

Structure: CNc1cccc2cn(C)nc12

42
C16H18N5O2P
C 0.0008 0.8002 -3.3998
H -0.6910 -1.0748 -3.6171
C -1.1232 1.4333 4.1729
C 2.0876 -1.1259 -3.6716
H 0.5713 1.8601 1.4167
C -2.7654 -1.7235 1.9521
H -2.5195 0.8806 5.7075
O -2.1444 0.0385 -2.9420
H -1.1295 -1.5592 -0.8328
N 0.4241 1.9445 2.4097
H -0.2382 1.0694 -4.4328
H 0.0224 3.8599 3.2187
C 0.8465 3.1558 3.0635
H 1.2953 2.9416 4.0348
H 4.1037 -1.6616 -2.8017
P 1.8290 0.6268 -3.2535
H 1.6006 3.6353 2.4454
C 2.9873 -3.0847 -4.0250
C -0.6045 1.1884 2.9082
C 2.0716 0.5678 -1.4116
H -2.4185 -0.1014 -2.0302
C -2.6940 -0.3902 4.0076
H -3.4898 -0.9996 4.4120
N 0.2501 0.4522 0.1431
N 1.2426 -1.7813 -4.4320
H 3.5325 -4.0067 -4.1207
C -1.1602 0.1053 2.1382
N -0.7570 -0.3429 -2.9175
H -0.2466 1.6587 -2.7717
C -2.1539 0.6480 4.7170
H 1.0440 -1.2655 -0.6998
H 2.0972 1.6057 -1.0788
H -3.5605 -2.3113 2.3982
O 1.8115 -3.0343 -4.6620
H -0.7255 2.2473 4.7595
C 1.0594 -0.1769 -0.6166
N -2.4024 -2.0449 0.7346
H 3.0667 0.1426 -1.2602
C 3.2375 -1.9217 -3.3819
C -2.2035 -0.6652 2.7108
C -0.7517 -0.2760 0.8234
C -1.4023 -1.3145 0.1853

Structure: CNc1cccc2cncc(/N=C/C[P@](CNO)c3ccon3)c12

22
C10H10N2
N -1.1013 2.7005 -0.1016
H -1.1613 4.0071 1.4621
H 0.2870 -1.9997 -1.9536
H -1.4728 1.8770 -2.5043
H -0.7981 -0.3431 -3.3995
C -0.0617 0.5314 0.3044
H 0.7580 0.2821 2.3014
H 0.0286 2.5153 3.0590
H 1.8340 -3.0476 -0.6567
C -0.8405 3.0220 1.1450
H 0.6431 -1.5987 1.5796
N 0.9372 -1.6606 0.6208
C -0.7149 1.4679 -0.5375
C -0.9790 1.1401 -1.8893
C -0.1738 2.1760 2.0537
C 1.1286 -3.0232 0.1725
C -0.6032 -0.0839 -2.3682
H 1.5539 -3.5985 0.9901
C 0.2939 -0.7567 -0.2157
C 0.0253 -1.0385 -1.5383
C 0.2179 0.9334 1.6285
H 0.1991 -3.5024 -0.1522

Structure: CNc1cccc2ncccc12

20
C8H11N
H -0.8104 0.5474 2.5355
C 0.9516 -0.3402 -1.0994
C -0.3797 0.9446 0.4651
H -1.5221 2.0371 1.9081
H -0.4047 -2.8573 -0.8604
N -0.2190 -1.4481 0.7241
H -2.2239 0.4811 1.4864
H -0.3918 3.0484 0.1379
C 0.1114 -0.2979 0.0156
C -1.2805 1.0054 1.6633
C 1.3120 0.8328 -1.7567
C 0.0269 -2.7483 0.1402
C 0.8340 2.0585 -1.3207
H 1.1093 2.9710 -1.8289
H 1.3278 -1.2865 -1.4593
H 1.0978 -2.9351 0.0710
C -0.0108 2.0977 -0.2133
H 1.9655 0.7769 -2.6162
H -0.4008 -3.5061 0.7912
H -1.0925 -1.3814 1.2163

Structure: CNc1ccccc1C